Computed bond lengths and angles (isolated molecules, atoms numbered as in the SMILES, hydrogens last)

**Cc1nnc(SCC(=O)N[C@@H]2[C@@H]3CCC[C@H]3CS[C@H]3CCC[C@H]23)o1**

bond: length (Å)
- C1-C2: 1.476
- C2:N3: 1.286
- N3:N4: 1.405
- N4:C5: 1.294
- C5-S6: 1.730
- S6-C7: 1.814
- C7-C8: 1.524
- C8=O9: 1.220
- C8-N10: 1.350
- N10-C11: 1.454
- C11-C12: 1.531
- C12-C13: 1.530
- C13-C14: 1.523
- C14-C15: 1.529
- C15-C16: 1.549
- C16-C17: 1.522
- C17-S18: 1.823
- S18-C19: 1.809
- C19-C20: 1.527
- C20-C21: 1.528
- C21-C22: 1.540
- C22-C23: 1.548
- C5:O24: 1.353
- O24:C2: 1.367
- C23-C11: 1.529
- C16-C12: 1.550
- C23-C19: 1.540

angle: value (degrees)
- C1-C2-N3: 129.0
- C1-C2-O24: 118.4
- N3-C2-O24: 112.6
- C2-N3-N4: 106.3
- N3-N4-C5: 105.8
- N4-C5-S6: 130.3
- N4-C5-O24: 113.0
- S6-C5-O24: 116.8
- C5-S6-C7: 99.2
- S6-C7-C8: 112.4
- C7-C8-O9: 120.6
- C7-C8-N10: 114.1
- O9-C8-N10: 125.3
- C8-N10-C11: 122.9

**CC(C)[C@@H]1C[C@@H]1C(=O)O**

bond: length (Å)
- C1-C2: 1.525
- C2-C3: 1.524
- C2-C4: 1.509
- C4-C5: 1.487
- C5-C6: 1.511
- C6-C7: 1.475
- C7=O8: 1.206
- C7-O9: 1.352
- C6-C4: 1.524

angle: value (degrees)
- C1-C2-C3: 111.1
- C1-C2-C4: 109.5
- C3-C2-C4: 110.5
- C2-C4-C5: 121.8
- C2-C4-C6: 122.3
- C5-C4-C6: 60.2
- C4-C5-C6: 61.1
- C5-C6-C7: 118.0
- C5-C6-C4: 58.7
- C7-C6-C4: 119.2
- C6-C7-O8: 126.5
- C6-C7-O9: 111.5
- O8-C7-O9: 122.0

**C#C[C@@H](c1ccccc1)c1ccc(C)cc1**

bond: length (Å)
- C1#C2: 1.205
- C2-C3: 1.465
- C3-C4: 1.523
- C4:C5: 1.396
- C5:C6: 1.387
- C6:C7: 1.393
- C7:C8: 1.388
- C8:C9: 1.393
- C3-C10: 1.521
- C10:C11: 1.389
- C11:C12: 1.393
- C12:C13: 1.391
- C13-C14: 1.503
- C13:C15: 1.397
- C15:C16: 1.386
- C9:C4: 1.390
- C16:C10: 1.394

angle: value (degrees)
- C1-C2-C3: 179.3
- C2-C3-C4: 113.0
- C2-C3-C10: 111.0
- C4-C3-C10: 110.6
- C3-C4-C5: 118.3
- C3-C4-C9: 122.6
- C5-C4-C9: 119.1
- C4-C5-C6: 120.6
- C5-C6-C7: 120.0
- C6-C7-C8: 119.6
- C7-C8-C9: 120.3
- C8-C9-C4: 120.3
- C3-C10-C11: 120.7
- C3-C10-C16: 120.5

**CC(C)(C)[C@H]1C=C[C@H](c2ccc(F)cc2)C=C1**

bond: length (Å)
- C1-C2: 1.529
- C2-C3: 1.529
- C2-C4: 1.526
- C2-C5: 1.562
- C5-C6: 1.501
- C6=C7: 1.333
- C7-C8: 1.503
- C8-C9: 1.518
- C9:C10: 1.396
- C10:C11: 1.388
- C11:C12: 1.385
- C12-F13: 1.345
- C12:C14: 1.381
- C14:C15: 1.393
- C8-C16: 1.503
- C16=C17: 1.333
- C17-C5: 1.501
- C15:C9: 1.391

angle: value (degrees)
- C1-C2-C3: 108.1
- C1-C2-C4: 109.4
- C1-C2-C5: 109.5
- C3-C2-C4: 109.5
- C3-C2-C5: 109.5
- C4-C2-C5: 110.8
- C2-C5-C6: 112.4
- C2-C5-C17: 112.4
- C6-C5-C17: 111.0
- C5-C6-C7: 124.4
- C6-C7-C8: 124.1
- C7-C8-C9: 110.5
- C7-C8-C16: 111.4
- C9-C8-C16: 110.5

**O=C(/C=C/[C@@H](O)C1CCC1)[C@H]1CO1**

bond: length (Å)
- O1=C2: 1.216
- C2-C3: 1.480
- C3=C4: 1.335
- C4-C5: 1.489
- C5-O6: 1.417
- C5-C7: 1.517
- C7-C8: 1.547
- C8-C9: 1.545
- C9-C10: 1.544
- C2-C11: 1.497
- C11-C12: 1.469
- C12-O13: 1.421
- C10-C7: 1.544
- O13-C11: 1.428

angle: value (degrees)
- O1-C2-C3: 123.7
- O1-C2-C11: 118.8
- C3-C2-C11: 117.5
- C2-C3-C4: 119.6
- C3-C4-C5: 125.0
- C4-C5-O6: 109.2
- C4-C5-C7: 110.8
- O6-C5-C7: 111.3
- C5-C7-C8: 117.9
- C5-C7-C10: 118.8
- C8-C7-C10: 88.2
- C7-C8-C9: 88.0
- C8-C9-C10: 88.3
- C9-C10-C7: 88.1

**O=C(/C=C\[C@@H](O)C1CCC1)[C@@H]1CO1**

bond: length (Å)
- O1=C2: 1.222
- C2-C3: 1.471
- C3=C4: 1.342
- C4-C5: 1.513
- C5-O6: 1.418
- C5-C7: 1.512
- C7-C8: 1.543
- C8-C9: 1.544
- C9-C10: 1.545
- C2-C11: 1.496
- C11-C12: 1.469
- C12-O13: 1.421
- C10-C7: 1.548
- O13-C11: 1.426

angle: value (degrees)
- O1-C2-C3: 124.4
- O1-C2-C11: 118.1
- C3-C2-C11: 117.5
- C2-C3-C4: 124.1
- C3-C4-C5: 126.7
- C4-C5-O6: 111.1
- C4-C5-C7: 110.2
- O6-C5-C7: 108.5
- C5-C7-C8: 119.0
- C5-C7-C10: 118.6
- C8-C7-C10: 88.4
- C7-C8-C9: 88.2
- C8-C9-C10: 88.4
- C9-C10-C7: 88.0